Reaction thermochemistry (computed, gas phase, 298.15 K, ±0.03 eV)

reaction	type	reaction enthalpy (eV)	ΔG (eV)
CC(C)C1CC(=O)N(O)C1 + chlorine, ClCl = CC(C)C1CN(O)C(=O)C1Cl + hydrogen chloride, Cl	chlorination of a saturated carbon	-1.137	-1.109
CC(C)C1CC(=O)N(O)C1 + chlorine, ClCl = CC(C)C1(Cl)CC(=O)N(O)C1 + hydrogen chloride, Cl	chlorination of a saturated carbon	-1.297	-1.259